Calculated isomers (isolated molecules, 298.15 K)

C14H25NO (±0.011 eV)

{"isomer": "C1CCC[C@H]2OC[C@H]3NCCC[C@H]3[C@H]2CC1", "delta_h_relative_to_the_lowest_isomer_listed_ev": 0.327}
{"isomer": "C1CCC[C@H]2OC[C@H]3NCCC[C@@H]3[C@@H]2CC1", "delta_h_relative_to_the_lowest_isomer_listed_ev": 0.305}
{"isomer": "C1CCC[C@H]2OC[C@H]3NCCC[C@@H]3[C@H]2CC1", "delta_h_relative_to_the_lowest_isomer_listed_ev": 0.147}
{"isomer": "C1CCC[C@H]2OC[C@@H]3NCCC[C@H]3[C@@H]2CC1", "delta_h_relative_to_the_lowest_isomer_listed_ev": 0.000}

C8H16O (±0.018 eV)

{"isomer": "COCC/C=C/C(C)C", "delta_h_relative_to_the_lowest_isomer_listed_ev": 0.231}
{"isomer": "COC/C=C/C(C)(C)C", "delta_h_relative_to_the_lowest_isomer_listed_ev": 0.177}
{"isomer": "CO/C=C/CC(C)(C)C", "delta_h_relative_to_the_lowest_isomer_listed_ev": 0.000}

C10H16O (±0.009 eV)

{"isomer": "CC(=O)/C=C\\C=C/C(C)(C)C", "delta_h_relative_to_the_lowest_isomer_listed_ev": 0.311}
{"isomer": "CC(=O)/C=C/C=C\\C(C)(C)C", "delta_h_relative_to_the_lowest_isomer_listed_ev": 0.187}
{"isomer": "CC(=O)/C=C\\C=C\\C(C)(C)C", "delta_h_relative_to_the_lowest_isomer_listed_ev": 0.076}
{"isomer": "CC(=O)/C=C/C=C/C(C)(C)C", "delta_h_relative_to_the_lowest_isomer_listed_ev": 0.000}

C10H18N4O3S (±0.012 eV)

{"isomer": "NS(=O)(=O)[C@H]1CC[C@]23CN(C=O)CN[C@H]2NC[C@@H]13", "delta_h_relative_to_the_lowest_isomer_listed_ev": 0.455}
{"isomer": "NS(=O)(=O)[C@H]1CC[C@@]23CN(C=O)CN[C@@H]2NC[C@H]13", "delta_h_relative_to_the_lowest_isomer_listed_ev": 0.213}
{"isomer": "NS(=O)(=O)[C@H]1CC[C@]23CN(C=O)CN[C@@H]2NC[C@H]13", "delta_h_relative_to_the_lowest_isomer_listed_ev": 0.056}
{"isomer": "NS(=O)(=O)[C@H]1CC[C@@]23CN(C=O)CN[C@H]2NC[C@@H]13", "delta_h_relative_to_the_lowest_isomer_listed_ev": 0.000}

C14H19N7O2 (±0.04 eV)

{"isomer": "CN(C)[C@H]1Cc2ncn(CCCc3cncnn3)c2[C@@H]1[N+](=O)[O-]", "delta_h_relative_to_the_lowest_isomer_listed_ev": 2.827}
{"isomer": "NNc1c[nH]c(Nc2coc(/N=N/[C@]34CCC[C@H]3OCN4)c2)c1", "delta_h_relative_to_the_lowest_isomer_listed_ev": 2.206}
{"isomer": "Cc1nnc(C(=O)Nc2cnnn2CO[C@H]2C[C@@H]3CCC[C@@H]32)[nH]1", "delta_h_relative_to_the_lowest_isomer_listed_ev": 0.000}

C14H16N6O3S (±0.04 eV)

{"isomer": "C#Cc1ncncc1[C@](C)(CC(=O)Nc1nnon1)[C@@H](S)CCO", "delta_h_relative_to_the_lowest_isomer_listed_ev": 5.388}
{"isomer": "CC(C)OC(=O)CSc1nc2ccc(NN)nc2cc1NOC#N", "delta_h_relative_to_the_lowest_isomer_listed_ev": 3.664}
{"isomer": "O=S(=O)(N[C@H]1NCC[C@@H]2O[C@H]3N[C@H]3[C@H]12)c1ccc2nncnc2c1", "delta_h_relative_to_the_lowest_isomer_listed_ev": 3.604}
{"isomer": "NS(=O)(=O)c1cccc2c1CC[C@H](NC(=O)Nc1cnccn1)N2", "delta_h_relative_to_the_lowest_isomer_listed_ev": 0.000}

C9H9F2NO (±0.01 eV)

{"isomer": "Cc1ccccc1/C(=N/O)C(F)F", "delta_h_relative_to_the_lowest_isomer_listed_ev": 0.133}
{"isomer": "Cc1ccccc1/C(=N\\O)C(F)F", "delta_h_relative_to_the_lowest_isomer_listed_ev": 0.000}

C5H8N2O2 (±0.008 eV)

{"isomer": "NC(=O)C/C=N\\CC=O", "delta_h_relative_to_the_lowest_isomer_listed_ev": 0.118}
{"isomer": "NC(=O)C/C=N/CC=O", "delta_h_relative_to_the_lowest_isomer_listed_ev": 0.000}